## Calculated enthalpies of isomers (isolated molecules, 298.15 K)

### C10H12N2S2 (±1 kJ/mol)

isomer	ΔH relative to the lowest isomer listed (kJ/mol)
c1cnc2c(c1)SC[C@H]1NCSC[C@H]21	0.0
c1cnc2c(c1)SC[C@H]1NCSC[C@@H]21	17.4

### C6H8FNO2 (±0.8 kJ/mol)

isomer	ΔH relative to the lowest isomer listed (kJ/mol)
C=C(C)/C=N/OC(=O)CF	0.0
C=C(C)/C=N\OC(=O)CF	15.4

### C11H15N5O (±1.1 kJ/mol)

isomer	ΔH relative to the lowest isomer listed (kJ/mol)
CO[C@H]1[C@H]2NCC[C@H]2C[C@@H]1C#Cn1ncnn1	0.0
CO[C@H]1[C@H]2NCC[C@H]2C[C@H]1C#Cn1ncnn1	3.4
CO[C@H]1[C@H]2NCC[C@@H]2C[C@@H]1C#Cn1ncnn1	42.6
CO[C@H]1[C@H]2NCC[C@@H]2C[C@H]1C#Cn1ncnn1	48.2

### C5H10O2 (±1.4 kJ/mol)

isomer	ΔH relative to the lowest isomer listed (kJ/mol)
CC(=O)CCCO	0.0
CCCC(=O)CO	1.2
CC1OCCCO1	29.1
CCC(=O)COC	54.1
CC[C@H]1COCO1	57.2
C=CCCOCO	96.5
C/C=C\OCOC	121.9
COC/C=C/CO	130.6
C=COCCOC	149.2
COC[C@H]1CCO1	163.4
CCC1COOC1	267.2
C=CCCCOO	318.3

### C10H9FO2 (±1 kJ/mol)

isomer	ΔH relative to the lowest isomer listed (kJ/mol)
O=C/C=C/[C@H](O)c1ccc(F)cc1	0.0
O=C/C=C\[C@H](O)c1ccc(F)cc1	8.9

### C8H13N (±1.7 kJ/mol)

isomer	ΔH relative to the lowest isomer listed (kJ/mol)
CC(C)(C)C/C=C\C#N	0.0
C=C/N=C/C=C/C(C)C	85.4
C=C(C)/C=C/C=C/CN	90.4
C=CC/C=C/C=N/CC	109.2
C/C=C/C=N/C1CCC1	116.4
C=CC/C=C/C=C/CN	123.1
CC/N=C/C=C/C1CC1	133.1
CC#CC/C=C/N(C)C	200.4

### C6H13ClN2O3S (±1 kJ/mol)

isomer	ΔH relative to the lowest isomer listed (kJ/mol)
NS(=O)(=O)[C@]1(CCO)CN[C@H](Cl)C1	0.0
NS(=O)(=O)[C@]1(CCO)CN[C@@H](Cl)C1	12.0

### C10H10O3 (±1 kJ/mol)

isomer	ΔH relative to the lowest isomer listed (kJ/mol)
O=C(O)C/C=C\Oc1ccccc1	0.0
O=C(O)C/C=C/Oc1ccccc1	4.8